Computed conformers (isolated molecules, atoms numbered as in the SMILES, hydrogens last, ±0.1 kcal/mol):

CSC(=O)N1CCCC[C@H]2[C@H](OC(=O)[C@H]3CCN3)[C@H](Cl)N[C@@H]21

conformer: shape | relative energy (kcal/mol)
- 1: C1-S2-C3-O4 -2°; S2-C3-N5-C6 3°; C10-C11-O12-C13 176°; C11-O12-C13-O14 -5°; O12-C13-C15-C16 43° | 0.00
- 2: C1-S2-C3-O4 1°; S2-C3-N5-C6 -176°; C10-C11-O12-C13 178°; C11-O12-C13-O14 -3°; O12-C13-C15-C16 -94° | 1.86
- 3: C1-S2-C3-O4 1°; S2-C3-N5-C6 -9°; C10-C11-O12-C13 174°; C11-O12-C13-O14 -3°; O12-C13-C15-C16 77° | 4.08
- 4: C1-S2-C3-O4 0°; S2-C3-N5-C6 16°; C10-C11-O12-C13 -179°; C11-O12-C13-O14 -7°; O12-C13-C15-C16 -156°; hydrogen bond N21-H···O4 1.92 Å | 4.92
- 5: C1-S2-C3-O4 3°; S2-C3-N5-C6 171°; C10-C11-O12-C13 76°; C11-O12-C13-O14 2°; O12-C13-C15-C16 -62° | 7.82

CSC(=O)N1CCCC[C@H]2[C@@H](OC(=O)[C@H]3CCN3)[C@H](Cl)N[C@@H]21

- 1: C1-S2-C3-O4 -2°; S2-C3-N5-C6 1°; C10-C11-O12-C13 -101°; C11-O12-C13-O14 -1°; O12-C13-C15-C16 -94° | 0.00
- 2: C1-S2-C3-O4 -2°; S2-C3-N5-C6 1°; C10-C11-O12-C13 -168°; C11-O12-C13-O14 -1°; O12-C13-C15-C16 -85° | 0.22
- 3: C1-S2-C3-O4 2°; S2-C3-N5-C6 -9°; C10-C11-O12-C13 -170°; C11-O12-C13-O14 3°; O12-C13-C15-C16 81°; hydrogen bond N21-H···O4 2.23 Å | 3.64
- 4: C1-S2-C3-O4 -2°; S2-C3-N5-C6 32°; C10-C11-O12-C13 -169°; C11-O12-C13-O14 2°; O12-C13-C15-C16 82°; hydrogen bond N21-H···O4 2.11 Å | 5.28

CSC(=O)c1c(O)coc1S(C)(=O)=O

- 1: C1-S2-C3-O4 -5°; S2-C3-C5-C6 -178°; C5-C6-O7-H18 1°; O9-C10-S11-C12 102°; hydrogen bond O7-H···O4 1.82 Å | 0.00
- 2: C1-S2-C3-O4 4°; S2-C3-C5-C6 180°; C5-C6-O7-H18 -2°; O9-C10-S11-C12 19°; hydrogen bond O7-H···O4 1.82 Å | 0.77
- 3: C1-S2-C3-O4 -6°; S2-C3-C5-C6 -40°; C5-C6-O7-H18 11°; O9-C10-S11-C12 -106° | 2.19

CSC(=O)c1n[nH]cc1NS(=O)(=O)c1cocn1

- 1: C1-S2-C3-O4 0°; S2-C3-C5-N6 -4°; C8-C9-N10-S11 40°; C9-N10-S11-O12 -50°; N10-S11-C14-C15 -120°; hydrogen bond N10-H···O4 2.08 Å | 0.00
- 2: C1-S2-C3-O4 1°; S2-C3-C5-N6 6°; C8-C9-N10-S11 -43°; C9-N10-S11-O12 -176°; N10-S11-C14-C15 120°; hydrogen bond N10-H···O4 2.10 Å | 0.00
- 3: C1-S2-C3-O4 -1°; S2-C3-C5-N6 -1°; C8-C9-N10-S11 40°; C9-N10-S11-O12 -46°; N10-S11-C14-C15 113°; hydrogen bond N10-H···O4 2.07 Å | 0.09
- 4: C1-S2-C3-O4 1°; S2-C3-C5-N6 4°; C8-C9-N10-S11 -45°; C9-N10-S11-O12 179°; N10-S11-C14-C15 -112°; hydrogen bond N10-H···O4 2.09 Å | 0.12

CS[C@](Br)(Oc1nnns1)c1cn([Si](C)(C)C)nc1F

- 1: C1-S2-C3-Br4 65°; S2-C3-O5-C6 -175°; C3-O5-C6-N7 -162°; S2-C3-C11-C12 -107°; C12-N13-Si14-C15 125° | 0.00
- 2: C1-S2-C3-Br4 178°; S2-C3-O5-C6 55°; C3-O5-C6-N7 161°; S2-C3-C11-C12 128°; C12-N13-Si14-C15 -61° | 0.39
- 3: C1-S2-C3-Br4 62°; S2-C3-O5-C6 -171°; C3-O5-C6-N7 -5°; S2-C3-C11-C12 -113°; C12-N13-Si14-C15 3° | 0.73
- 4: C1-S2-C3-Br4 61°; S2-C3-O5-C6 -60°; C3-O5-C6-N7 141°; S2-C3-C11-C12 -6°; C12-N13-Si14-C15 122° | 1.01
- 5: C1-S2-C3-Br4 -68°; S2-C3-O5-C6 -174°; C3-O5-C6-N7 -5°; S2-C3-C11-C12 -125°; C12-N13-Si14-C15 -114° | 1.58

CS[C@H](Br)[C@@H](C)c1nc(C)c(N(C)c2nnno2)o1

- 1: C1-S2-C3-Br4 -68°; S2-C3-C5-C6 58°; C3-C5-C7-N8 62°; C9-C11-N12-C13 -121°; C11-N12-C14-N15 173° | 0.00
- 2: C1-S2-C3-Br4 66°; S2-C3-C5-C6 -170°; C3-C5-C7-N8 -73°; C9-C11-N12-C13 119°; C11-N12-C14-N15 -172° | 0.04
- 3: C1-S2-C3-Br4 66°; S2-C3-C5-C6 -168°; C3-C5-C7-N8 -70°; C9-C11-N12-C13 -88°; C11-N12-C14-N15 166° | 0.07
- 4: C1-S2-C3-Br4 -68°; S2-C3-C5-C6 -178°; C3-C5-C7-N8 -70°; C9-C11-N12-C13 -105°; C11-N12-C14-N15 168° | 0.74
- 5: C1-S2-C3-Br4 -64°; S2-C3-C5-C6 -173°; C3-C5-C7-N8 120°; C9-C11-N12-C13 -110°; C11-N12-C14-N15 -170° | 0.77